## Geometry (computed, isolated molecules, Å, at the energy minimum)

52
C15H29N5O3
C 2.8528 -1.2072 -1.9637
N -1.7888 1.4003 -0.4928
C -0.8490 0.8059 3.7557
N -0.5308 -0.4222 1.6865
H -2.0655 1.0349 -3.3673
H -0.2156 -1.2949 3.5543
C -0.8084 -0.7761 -3.2910
H -1.6064 2.4049 1.1541
C 1.5815 -1.6557 -2.6748
H -3.4125 2.8305 2.8847
H -2.5302 -1.3097 4.2794
H -0.3692 -2.1066 -0.9973
H -0.3849 1.8611 -1.9186
H -2.6942 1.4592 4.6960
C 0.5490 -0.5441 -2.6308
H 3.4641 -0.3488 -0.0787
H -3.1185 0.4713 2.0464
O 3.4236 -0.1955 -2.7860
H 3.5589 -2.0450 -1.9026
H 1.2097 -2.5672 -2.1991
N -2.4367 2.5538 2.8972
H -2.6683 -1.7439 2.5703
H 1.0036 0.3302 -3.1048
H -2.6038 -0.1617 -2.2068
C -0.5401 -1.4898 0.8470
H 2.1967 -1.5456 0.0425
O -0.7076 -2.6386 1.2414
C 4.7394 0.1527 -2.4241
H -0.5364 0.7108 4.7939
O -0.9660 2.0619 0.4989
C -2.3106 1.3222 3.6807
N -3.1111 0.2768 3.0428
H 5.1233 0.7994 -3.2081
H 1.8537 1.2608 -1.1324
H 4.7791 0.6915 -1.4742
H -0.1549 1.4829 3.2568
H 1.3397 0.7661 0.4664
C -2.3592 -0.9627 3.2579
C 1.4962 0.4102 -0.5482
N -0.3984 -1.2295 -0.5053
H 5.3748 -0.7355 -2.3501
C 0.2049 -0.0845 -1.2019
H -1.9368 3.3034 3.3607
H 1.8236 -1.9077 -3.7081
H -0.4979 0.5177 1.3083
C -1.7184 0.2941 -2.6508
H -2.1042 0.5375 -0.0416
H -0.7469 -0.6816 -4.3739
H -1.1814 -1.7793 -3.0783
C -0.8843 -0.5745 3.0863
C 2.5480 -0.6998 -0.5546
C -0.8850 0.9674 -1.5420
SMILES: CO[C@H]1CC[C@]2(NC(=O)N[C@@H]3CN[C@H](N)C3)[C@H](CC[C@H]2NO)C1

52
C15H29N5O3
H 2.1802 2.0732 -1.6028
H -1.2508 -3.9324 1.9898
H -1.1456 2.5461 0.2882
O -2.6375 1.2148 1.3862
H 4.4403 1.8628 -1.5609
O -3.8134 0.1637 -3.0102
C 0.3196 -1.4772 2.8041
C 0.2303 0.0876 -1.6675
H 5.2322 1.4418 -0.0280
H -2.5965 2.9080 -2.7097
C 1.0904 -2.4963 1.9741
H 2.0069 -2.0758 1.5519
H -1.5551 -2.2995 3.5392
H 0.3028 3.0188 -2.3273
N 0.1531 -2.7586 0.8894
H 1.2670 3.2765 0.3366
H -3.6763 0.0642 -3.9539
H -2.6776 -0.8610 -1.8217
H -1.9596 -2.8056 0.8112
H -0.5976 -0.9790 0.3357
H 0.4924 -0.4751 2.4148
H 1.5412 -0.4412 -0.0242
H 0.9457 1.7581 1.1535
H 0.3060 0.5978 -2.6286
C -1.1543 -2.9488 1.5291
H -0.0625 -0.9387 -1.8928
H 0.6199 -1.4914 3.8500
C -2.1198 1.0567 -1.6816
H -1.3777 1.9272 -3.5037
H -0.8754 4.0256 -1.5179
C -1.9667 0.1916 1.3295
O 3.2254 1.5815 0.0932
H -2.9210 1.3267 -0.9899
C -1.1727 -1.8603 2.6219
C 1.5868 0.1099 -0.9666
H 4.3782 0.1948 -0.9523
C 2.0208 1.5351 -0.6576
H 2.3239 -0.3912 -1.5963
N -2.0570 -0.7460 2.3401
H 1.8467 -3.4568 3.6167
C -0.8684 0.7636 -0.8375
C -1.7356 2.2684 -2.5315
C -0.6171 2.9924 -1.7427
H 0.4293 -3.5529 0.3265
C 4.3686 1.2476 -0.6581
H -2.6183 -0.4000 3.0974
C 0.9651 2.2408 0.1720
N -2.4985 -0.1044 -2.4771
H 1.9115 -4.3525 2.2647
N -1.1376 -0.1209 0.2932
C -0.4259 2.1871 -0.4457
N 1.3346 -3.6968 2.7772
SMILES: CO[C@H]1CC[C@@]2(NC(=O)N[C@H]3CN[C@H](N)C3)[C@H](CC[C@H]2NO)C1

21
C6ClF6N5O3
F -0.1491 -3.0285 -0.8261
C -1.3537 -1.0471 -0.4097
C -2.2723 -0.3734 0.5604
F -0.3532 -2.4186 1.2255
F 4.1094 2.9897 0.6931
N 0.3929 0.5423 0.3708
C -0.0987 -0.2289 -0.5422
O 2.3359 1.8089 0.4170
O 0.6257 -0.3154 -1.6513
F 4.3020 1.1528 -0.4043
N -2.7161 0.9173 0.3594
C -0.9746 -2.4765 0.0541
C 1.5334 0.9637 -0.2478
N 1.7423 0.5040 -1.4491
O -3.5267 0.0859 2.1632
F -2.0442 -3.2428 0.1699
C 3.5210 2.1910 -0.1676
N -3.4694 1.1989 1.3176
F 3.3201 2.8409 -1.2987
Cl -2.1707 -1.1737 -1.9797
N -2.7540 -0.8906 1.6456
SMILES: FC(F)(F)Oc1noc([C@](Cl)(c2nnon2)C(F)(F)F)n1

28
C14H12O2
H 3.7772 -1.6252 0.6569
C 0.3382 1.1828 2.5817
C 0.8536 0.1262 0.4675
H -2.5052 2.2216 -3.4938
O -1.0148 1.6516 0.7232
H 1.6667 0.7390 4.1958
H -3.4670 -0.0570 -3.5684
C -2.8243 -0.5549 -1.5801
H 2.7228 -3.3764 -0.7993
C 2.2465 -0.2811 2.3980
C -1.6225 1.1600 -0.4140
C 2.1826 -2.4613 -0.5931
C -2.4110 1.5650 -2.6407
H 1.1016 -2.5149 -0.6414
H 0.6532 -0.0236 -0.5842
H -2.0643 -0.7593 0.4287
C 1.4382 0.5629 3.1544
C -2.9499 0.2846 -2.6838
C -1.7410 2.0078 -1.5044
H 3.1053 -0.7615 2.8470
O 2.7491 -1.2814 -1.1608
H -3.2496 -1.5482 -1.6043
C 0.0535 0.9591 1.2373
H -0.3007 1.8432 3.1495
C -2.1634 -0.1206 -0.4380
C 1.9487 -0.5034 1.0579
H -1.3105 2.9971 -1.4507
C 2.7872 -1.4319 0.2592
SMILES: c1ccc(Oc2cccc([C@H]3CO3)c2)cc1

21
C9H7F3O2
H 0.7980 -2.2862 0.2468
O -1.9676 -0.3724 2.6042
H -0.6102 -0.9798 4.1040
F 2.4067 0.7949 -3.1297
H -0.7448 2.1066 -1.4146
C 0.4619 -1.3237 -0.1149
C -0.4760 -0.5954 0.6211
C -0.9628 -1.1393 1.9134
H 0.1448 1.0879 2.3583
C 1.0772 0.9395 -3.0614
O 0.0688 0.7075 3.2399
C 0.9673 -0.8181 -1.3006
C 0.5339 0.4234 -1.7624
H 1.6985 -1.3784 -1.8657
F 0.8061 2.2337 -3.2451
H -1.6585 1.1845 0.7045
C -0.4062 1.1496 -1.0470
C -0.6732 -0.4370 3.1714
C -0.9109 0.6387 0.1462
F 0.5650 0.2765 -4.1081
H -1.1180 -2.2125 1.9397
SMILES: O[C@H]1O[C@H]1c1ccc(C(F)(F)F)cc1